**Isomers, computed (isolated molecules, 298.15 K)**

C7H12N2O (±1.9 kJ/mol):

| isomer | enthalpy above the lowest of these (kJ/mol) |
| --- | --- |
| CC/N=C/C=C\NC(C)=O | 0 |
| C=C(C)C[C@@](N)(O)CC#N | 28 |
| N#CC[C@@](N)(O)C1CCC1 | 55 |
| C=C(C)C[C@@](N)(C#N)CO | 67 |
| CC(=O)/N=C/C=C/N(C)C | 71 |
| N#C[C@@](N)(O)CC1CCC1 | 88 |
| CN(C)/C=C/[C@@H](O)CC#N | 97 |
| CC(=O)NC=C=CCCN | 110 |
| CN(C)[C@@H](O)/C=C/CC#N | 110 |
| CO[C@@](N)(C#N)CC1CC1 | 136 |
| CC(=O)NC=C=CN(C)C | 139 |
| CC(=O)/C=C/C=N/N(C)C | 163 |

C7H14N2O2 (±2 kJ/mol):

| isomer | enthalpy above the lowest of these (kJ/mol) |
| --- | --- |
| CCCNC(=O)[C@@H](N)C(C)=O | 0 |
| COC(=O)N1CCC(N)CC1 | 13 |
| CC(=O)ON1CCC(N)CC1 | 163 |
| CON1CCC(C(N)=O)CC1 | 170 |
| ON[C@@H]1N[C@@H]2CC[C@@H]2C[C@@H]1O | 287 |

C4H6F3NO2 (±0.8 kJ/mol):

| isomer | enthalpy above the lowest of these (kJ/mol) |
| --- | --- |
| OC[C@@H]1C[N@@]1OC(F)(F)F | 0 |
| OC[C@@H]1C[N@]1OC(F)(F)F | 6 |

C2H7NOSi (±1 kJ/mol):

| isomer | enthalpy above the lowest of these (kJ/mol) |
| --- | --- |
| N[SiH2]CC=O | 0 |
| NC(=O)C[SiH3] | 24 |
| N=C(O)C[SiH3] | 71 |
| NCC(=O)[SiH3] | 145 |
| O[C@@H]1C[N@@]1[SiH3] | 160 |
| OC/N=C\[SiH3] | 182 |
| O/N=C\C[SiH3] | 237 |
| C/C([SiH3])=N/O | 238 |
| C/[N+]([O-])=C/[SiH3] | 286 |
| C[C@@H]([SiH3])N=O | 303 |
| O=NCC[SiH3] | 306 |
| O[N@@]1C[C@H]1[SiH3] | 345 |

C9H12OS2 (±2 kJ/mol):

| isomer | enthalpy above the lowest of these (kJ/mol) |
| --- | --- |
| CCCSC(=O)Cc1cccs1 | 0 |
| C[S@@](=O)[C@H]1CC[C@@H]1c1cccs1 | 145 |

C11H12N2O (±1 kJ/mol):

| isomer | enthalpy above the lowest of these (kJ/mol) |
| --- | --- |
| N#C[C@@](N)(Cc1ccccc1)[C@@H]1CO1 | 0 |
| N#C[C@@](N)(Cc1ccccc1)[C@H]1CO1 | 0 |

C15H20O2 (±1.1 kJ/mol):

| isomer | enthalpy above the lowest of these (kJ/mol) |
| --- | --- |
| CC(C)(C)[C@@H]1CC[C@H](Oc2ccccc2)C1=O | 0 |
| CC(C)(C)[C@@H]1CC[C@@H](Oc2ccccc2)C1=O | 3 |

C7H12ClNSi (±1.9 kJ/mol):

| isomer | enthalpy above the lowest of these (kJ/mol) |
| --- | --- |
| C[Si](C)(C)c1cc(Cl)c[nH]1 | 0 |
| C[Si](C)(C)c1c[nH]c(Cl)c1 | 1 |